Reaction thermochemistry, calculated (isolated molecules, 298.15 K, ±0.03 eV)

{"reaction": "[N-]=[N+]=CC=CCC(N)=O + O -> N + [N-]=[N+]=CC=CCC(=O)O", "type": "hydrolysis of the C(=O)-N bond", "delta_h_ev": 0.065, "gibbs_energy_of_reaction_ev": 0.061}
{"reaction": "[N-]=[N+]=CC=CCO + Cl -> [N-]=[N+]=CCC(Cl)CO", "type": "addition of hydrogen chloride to the C=C bond", "delta_h_ev": -0.522, "gibbs_energy_of_reaction_ev": -0.045}
{"reaction": "[N-]=[N+]=NC(=O)C=CCBr + N -> [N-]=[N+]=NC(=O)C=CCN + Br", "type": "exchange of bromine for amino", "delta_h_ev": 0.162, "gibbs_energy_of_reaction_ev": 0.186}
{"reaction": "[N-]=[N+]=NC(=O)C=CCF + C#C -> O=C(C=CCF)n1ccnn1", "type": "addition of acetylene to the azide", "delta_h_ev": -2.585, "gibbs_energy_of_reaction_ev": -2.037}
{"reaction": "[N-]=[N+]=NC(=O)C=CCc1ccccc1 + O -> [N-]=[N+]=NC(=O)C(O)CCc1ccccc1", "type": "addition of water to the C=C bond", "delta_h_ev": -0.392, "gibbs_energy_of_reaction_ev": 0.114}
{"reaction": "[N-]=[N+]=NC=CCC1CC1 + Cl -> [N-]=[N+]=NC(Cl)CCC1CC1", "type": "addition of hydrogen chloride to the C=C bond", "delta_h_ev": -0.575, "gibbs_energy_of_reaction_ev": -0.088}
{"reaction": "[SiH3]C=CCS + BrBr -> [SiH3]C(Br)C(Br)CS", "type": "addition of bromine to the C=C bond", "delta_h_ev": -1.190, "gibbs_energy_of_reaction_ev": -0.667}
{"reaction": "[SiH3]CC=CCCl + Cl -> [SiH3]CCC(Cl)CCl", "type": "addition of hydrogen chloride to the C=C bond", "delta_h_ev": -0.630, "gibbs_energy_of_reaction_ev": -0.156}
{"reaction": "[SiH3]CC=CCc1ccccc1 + Cl -> [SiH3]CCC(Cl)Cc1ccccc1", "type": "addition of hydrogen chloride to the C=C bond", "delta_h_ev": -0.661, "gibbs_energy_of_reaction_ev": -0.188}
{"reaction": "[SiH3]CC=Cc1ccco1 + [H][H] -> [SiH3]CCCc1ccco1", "type": "hydrogenation of the C=C bond", "delta_h_ev": -1.060, "gibbs_energy_of_reaction_ev": -0.688}
{"reaction": "C#CC(C=O)C=CO + CO -> C#CC(C=CO)C(O)OC", "type": "addition of methanol to the carbonyl group", "delta_h_ev": -0.641, "gibbs_energy_of_reaction_ev": -0.063}
{"reaction": "C#CC(C=O)C=Cc1ccccc1 + CN -> C#CC(C=Cc1ccccc1)C=NC + O", "type": "imine formation with methylamine", "delta_h_ev": -0.241, "gibbs_energy_of_reaction_ev": -0.171}